Geometry, computed (gas phase, Å, at the energy minimum)

47
C18H25N3O
H -1.719 3.591 -3.318
C 1.676 1.388 -0.789
C -0.467 0.642 2.300
H 2.594 1.942 -0.982
H -0.379 1.546 -2.866
H -2.742 0.093 0.820
H 2.386 1.295 1.297
H 1.673 0.535 -1.470
H -2.251 -1.429 0.154
H -3.118 3.746 -1.248
H -0.231 -0.318 -0.869
H -1.300 1.223 2.702
N 0.086 -2.559 0.651
H -1.698 -1.073 2.592
C 0.063 -1.757 1.761
C -0.083 2.494 -2.407
C -1.859 -0.484 0.538
H 0.390 2.464 1.619
C 0.438 2.258 -1.003
H 1.612 -0.163 0.747
H -2.580 2.262 0.681
C -1.784 2.638 0.034
N 0.700 -4.155 -0.825
H -1.409 3.554 0.502
C -1.277 3.450 -2.331
O 0.839 -1.895 2.688
C -2.352 2.976 -1.349
H -0.912 4.429 -2.007
C -1.096 0.270 -0.552
H 3.564 -5.485 1.317
H -0.580 -2.394 -0.085
H 2.156 -3.555 2.156
C -0.621 1.652 -0.070
H 0.696 2.920 -3.043
H -2.857 2.100 -1.762
C 0.211 1.465 1.208
N 1.436 -5.168 -1.265
H 0.662 3.246 -0.577
C 2.430 -5.621 -0.509
C 2.745 -5.084 0.737
C 0.958 -3.605 0.362
H 2.986 -6.446 -0.930
H -1.731 0.366 -1.432
H 0.222 0.455 3.123
C 1.566 0.923 0.686
C -1.034 -0.697 1.808
C 1.990 -4.035 1.206

Structure: O=C(Nc1cccnn1)[C@@H]1CC[C@]23CCCC[C@@H]2CC[C@@H]3C1

33
C12H17N3O
H -1.066 -0.130 1.615
H -1.800 4.514 -3.096
C -0.869 3.160 -1.721
H 2.848 -3.105 0.239
N -0.933 5.289 0.057
C -1.413 5.410 -1.176
H -1.819 6.382 -1.417
H -1.146 -1.812 -0.475
C -0.567 -3.430 0.849
H -0.817 2.300 -2.365
C 0.822 -0.332 0.612
H -0.031 -1.353 2.304
H -2.177 -2.029 0.921
H 1.431 0.187 1.358
C -1.401 4.369 -2.103
H 1.979 -2.559 1.651
H 1.127 -4.697 0.551
N -0.420 4.127 0.440
H 1.262 -1.514 -1.115
C 0.801 -3.704 0.234
C 1.699 -1.342 -0.131
C -0.388 3.098 -0.407
H 0.476 2.111 1.119
C -1.136 -2.036 0.595
H 0.702 -3.744 -0.854
C 1.895 -2.689 0.567
C -0.383 -0.942 1.355
O -0.045 0.434 -1.504
H -1.268 -4.178 0.472
N 0.180 1.964 0.168
H -0.509 -3.582 1.932
H 2.669 -0.873 -0.307
C 0.295 0.704 -0.367

Structure: O=C(Nc1cccnn1)C1CCCCCC1

25
C9H11N3O2
H 0.602 3.068 3.766
O -1.179 -1.668 -1.695
C -0.441 1.114 1.249
H 1.176 0.146 -2.205
C 1.029 -0.596 0.213
C -0.015 2.626 2.998
H -0.700 -2.646 0.030
N -0.150 0.087 0.356
O 2.017 -0.402 0.897
C 0.987 -0.922 -2.296
C -1.315 3.082 2.784
H -0.941 -0.334 -3.216
H -0.915 -0.160 -0.262
C -0.262 -2.452 -0.946
N -1.678 1.586 1.088
H -0.413 -1.988 -3.583
H 1.443 1.186 2.298
H 1.744 -1.339 -2.955
H -1.741 3.883 3.371
H -0.075 -3.404 -1.453
H 1.908 -2.222 -0.774
C 1.018 -1.615 -0.910
C -0.433 -1.207 -2.819
C 0.455 1.604 2.208
N -2.119 2.574 1.857

Structure: O=C(Nc1cccnn1)[C@@H]1CCOC1

36
C11H17BN4O3
C 2.769 -0.059 -2.500
H 0.422 -1.927 -0.772
H 1.867 -2.055 0.873
N -1.928 -0.482 1.993
H 5.018 -2.255 -0.121
H 1.583 -0.017 0.429
C -5.030 2.015 1.346
C -4.119 0.249 2.635
H 2.238 -2.132 -2.495
H -4.138 -0.485 3.428
C -2.996 0.365 1.791
N -2.930 1.257 0.808
H -6.058 1.076 3.002
H 1.190 2.267 -0.440
H 2.188 0.078 -3.417
C 0.828 -1.055 -1.286
C 1.227 1.400 -1.101
O 0.077 -1.468 1.711
H 3.809 -0.201 -2.795
C 2.643 1.204 -1.648
H -2.013 -1.168 2.724
C -0.696 -0.588 1.337
B 3.202 -1.817 -0.601
O 4.538 -1.911 -0.877
N -3.955 2.088 0.584
N -0.434 0.283 0.355
O 2.793 -2.207 0.637
H 0.161 -0.834 -2.125
C 0.830 0.146 -0.344
H -5.815 2.716 1.104
C 2.252 -1.309 -1.769
H -1.162 0.936 0.088
C -5.161 1.100 2.401
H 0.524 1.577 -1.920
H 3.336 1.138 -0.803
H 2.941 2.077 -2.231

Structure: O=C(Nc1cccnn1)N[C@@H]1CCC[C@@H](B(O)O)C1

36
C11H17BN4O3
C -2.885 1.424 -0.871
H 2.010 1.625 3.275
N 2.401 -2.571 2.202
H -0.034 -1.639 -4.942
H -2.147 0.002 0.572
C 3.546 -1.829 4.169
H 0.790 -0.396 0.756
H 3.507 -3.838 3.341
C -2.784 0.511 -2.087
C 2.254 -0.353 2.841
B -1.221 -0.420 -3.933
N 1.938 -1.333 1.999
H 0.660 0.072 -1.915
H -1.944 1.684 1.067
C 0.887 1.422 1.632
H 4.179 -2.072 5.009
H -3.902 1.418 -0.474
H -1.095 1.484 -2.948
H -3.094 -0.501 -1.802
H -3.468 0.837 -2.871
H 3.315 0.254 4.634
C 3.174 -2.816 3.244
H -2.122 -0.931 -5.617
C -1.351 0.461 -2.633
H -0.203 2.001 -0.627
N 0.478 0.565 0.685
H -2.670 2.453 -1.175
C -0.362 0.062 -1.535
O 0.574 2.598 1.709
O -2.255 -0.404 -4.829
C -0.474 0.984 -0.330
C -1.899 1.007 0.214
O -0.075 -1.143 -4.123
H -0.569 -0.965 -1.214
C 3.077 -0.563 3.967
N 1.764 0.911 2.612

Structure: O=C(Nc1cccnn1)N[C@@H]1CCC[C@H](B(O)O)C1

27
C12H9F2N3O
C 0.774 1.790 -1.259
C -2.518 -1.072 1.579
C -3.732 -1.663 1.838
N -4.291 -1.598 -0.489
H 3.874 2.572 -2.367
C 3.429 1.070 -0.904
F 4.149 -0.908 0.750
F 2.208 -1.838 0.383
C -4.589 -1.909 0.767
C 2.811 -0.683 0.782
H 4.460 0.779 -0.771
H -1.083 -0.061 -1.234
C 2.443 0.426 -0.170
C -2.266 -0.772 0.236
H -1.789 -0.848 2.339
N -3.123 -1.026 -0.753
H 1.504 3.224 -2.677
O 0.159 -0.052 1.669
H -4.018 -1.932 2.844
C 1.768 2.439 -1.984
C 1.101 0.788 -0.350
H -0.259 2.086 -1.381
H -5.555 -2.373 0.907
C 0.028 0.145 0.474
N -1.099 -0.170 -0.232
C 3.095 2.076 -1.806
H 2.518 -0.492 1.809

Structure: O=C(Nc1cccnn1)c1ccccc1C(F)F